## Calculated reaction energies (gas phase, 298.15 K, ±0.6 kcal/mol)

| reaction | type | heat of reaction (kcal/mol) | Gibbs energy of reaction (kcal/mol) |
| --- | --- | --- | --- |
| CSc1cccc(O)n1 + chlorine (ClCl) ⇌ CSc1ccc(Cl)c(O)n1 + hydrogen chloride (Cl) | chlorination of the aromatic ring | -26.5 | -26.0 |
| CSc1cccc(O)n1 + nitric acid (O[N+](=O)[O-]) ⇌ CSc1ccc([N+](=O)[O-])c(O)n1 + water (O) | nitration of the aromatic ring with nitric acid | -30.0 | -28.0 |
| CSc1cccc(O)n1 + chlorine (ClCl) ⇌ Oc1cccc(SCCl)n1 + hydrogen chloride (Cl) | chlorination of a saturated carbon | -26.1 | -25.3 |
| CSc1cccc(O)n1 + chlorine (ClCl) ⇌ CSc1nc(O)ccc1Cl + hydrogen chloride (Cl) | chlorination of the aromatic ring | -27.9 | -27.1 |
| CSc1cccc(O)n1 + hydrogen peroxide (OO) ⇌ CS(=O)c1cccc(O)n1 + water (O) | oxidation of the sulfur atom with hydrogen peroxide | -48.9 | -47.4 |
| CSc1cccc(O)n1 + nitric acid (O[N+](=O)[O-]) ⇌ CSc1cc([N+](=O)[O-])cc(O)n1 + water (O) | nitration of the aromatic ring with nitric acid | -27.7 | -26.2 |